# Calculated torsional profiles (isolated molecules, the rest relaxed at each angle, atoms numbered as in the SMILES, hydrogens last, ±0.004 eV)

## COc1ccc([SiH2]C)cc1

C5-C6-Si7-C8 angle (degrees)	relative energy (eV)
-120	0.000
-60	0.005
0	0.007
60	0.005
120	0.000
180	0.011

## COc1ccc(C2=CCCC2)cc1

C5-C6-C7-C8 angle (degrees)	relative energy (eV)
-120	0.093
-60	0.089
0	0.018
60	0.089
120	0.093
180	0.007

## NCC1=NCCO1

N1-C2-C3-N4 angle (degrees)	relative energy (eV)
-120	0.034
-60	0.086
0	0.000
60	0.086
120	0.034
180	0.110

## Brc1cc(-c2ccncc2)n[nH]1

C3-C4-C5-C6 angle (degrees)	relative energy (eV)
-120	0.102
-60	0.104
0	0.000
60	0.104
120	0.102
180	0.000